# Effects of one substituent, computed (gas phase, 298.15 K, ±2 kJ/mol)

## Bond dissociation enthalpy

substituent,molecule,product,bond dissociation enthalpy (kJ/mol)
tert-butyl,CC(C)(C)c1ncc(C(F)(F)F)cn1,CC(C)(C)c1n[c]c(C(F)(F)F)cn1 + [H],443.9
dimethylamino,CN(C)c1ncc(C(F)(F)F)cn1,CN(C)c1n[c]c(C(F)(F)F)cn1 + [H],444.2
isopropyl,CC(C)c1ncc(C(F)(F)F)cn1,CC(C)c1n[c]c(C(F)(F)F)cn1 + [H],446.4
phenyl,FC(F)(F)c1cnc(-c2ccccc2)nc1,FC(F)(F)c1[c]nc(-c2ccccc2)nc1 + [H],446.5
cyclopropyl,FC(F)(F)c1cnc(C2CC2)nc1,FC(F)(F)c1[c]nc(C2CC2)nc1 + [H],446.6
vinyl,C=Cc1ncc(C(F)(F)F)cn1,C=Cc1n[c]c(C(F)(F)F)cn1 + [H],446.8
methyl,Cc1ncc(C(F)(F)F)cn1,Cc1n[c]c(C(F)(F)F)cn1 + [H],446.9
ethyl,CCc1ncc(C(F)(F)F)cn1,CCc1n[c]c(C(F)(F)F)cn1 + [H],447.0
aminomethyl,NCc1ncc(C(F)(F)F)cn1,NCc1n[c]c(C(F)(F)F)cn1 + [H],447.2
benzyl,FC(F)(F)c1cnc(Cc2ccccc2)nc1,FC(F)(F)c1[c]nc(Cc2ccccc2)nc1 + [H],448.1
acetyl,CC(=O)c1ncc(C(F)(F)F)cn1,CC(=O)c1n[c]c(C(F)(F)F)cn1 + [H],448.3
carbamoyl,NC(=O)c1ncc(C(F)(F)F)cn1,NC(=O)c1n[c]c(C(F)(F)F)cn1 + [H],449.5
H,FC(F)(F)c1cncnc1,FC(F)(F)c1[c]ncnc1 + [H],449.9
ethynyl,C#Cc1ncc(C(F)(F)F)cn1,C#Cc1n[c]c(C(F)(F)F)cn1 + [H],450.1
hydroxymethyl,OCc1ncc(C(F)(F)F)cn1,OCc1n[c]c(C(F)(F)F)cn1 + [H],450.3
formyl,O=Cc1ncc(C(F)(F)F)cn1,O=Cc1n[c]c(C(F)(F)F)cn1 + [H],450.4
hydroxy,Oc1ncc(C(F)(F)F)cn1,Oc1n[c]c(C(F)(F)F)cn1 + [H],451.1
bromo,FC(F)(F)c1cnc(Br)nc1,FC(F)(F)c1[c]nc(Br)nc1 + [H],453.1
chloro,FC(F)(F)c1cnc(Cl)nc1,FC(F)(F)c1[c]nc(Cl)nc1 + [H],453.3
acetoxy,CC(=O)Oc1ncc(C(F)(F)F)cn1,CC(=O)Oc1n[c]c(C(F)(F)F)cn1 + [H],453.8

## Deprotonation enthalpy

substituent,molecule,product,deprotonation enthalpy (kJ/mol)
nitro,O=CCC(=O)C(=O)C[N+](=O)[O-],O=C[CH-]C(=O)C(=O)C[N+](=O)[O-],1322.6
4-nitrophenyl,O=CCC(=O)C(=O)Cc1ccc([N+](=O)[O-])cc1,O=C[CH-]C(=O)C(=O)Cc1ccc([N+](=O)[O-])cc1,1338.9
methylsulfinyl,CS(=O)CC(=O)C(=O)CC=O,CS(=O)CC(=O)C(=O)[CH-]C=O,1339.4
cyanomethyl,N#CCCC(=O)C(=O)CC=O,N#CCCC(=O)C(=O)[CH-]C=O,1342.9
hydroxy,O=CCC(=O)C(=O)CO,O=C[CH-]C(=O)C(=O)CO,1348.8
2-hydroxyethyl,O=CCC(=O)C(=O)CCCO,O=C[CH-]C(=O)C(=O)CCCO,1360.9
4-methylphenyl,Cc1ccc(CC(=O)C(=O)CC=O)cc1,Cc1ccc(CC(=O)C(=O)[CH-]C=O)cc1,1366.2
H,CC(=O)C(=O)CC=O,CC(=O)C(=O)[CH-]C=O,1377.6

## Imine formation with methylamine with CN

substituent,molecule,product,reaction enthalpy (kJ/mol)
cyano,N#CCC(=O)COC(F)(F)F,CN=C(CC#N)COC(F)(F)F + O,-12.4
methylsulfonyl,CS(=O)(=O)CC(=O)COC(F)(F)F,CN=C(COC(F)(F)F)CS(C)(=O)=O + O,-11.8
2-thienyl,O=C(COC(F)(F)F)Cc1cccs1,CN=C(COC(F)(F)F)Cc1cccs1 + O,-9.5
fluoromethyl,O=C(CCF)COC(F)(F)F,CN=C(CCF)COC(F)(F)F + O,-7.6
H,CC(=O)COC(F)(F)F,CN=C(C)COC(F)(F)F + O,-6.8
amino,NCC(=O)COC(F)(F)F,CN=C(CN)COC(F)(F)F + O,0.1